## Computed enthalpies of homolysis (gas phase, 298.15 K, ±0.4 kcal/mol)

### CC(C)C(Cl)Cc1ccccc1

bond: radicals formed; enthalpy of homolysis (kcal/mol)
C-H: CC(C)C(Cl)Cc1cc[c]cc1 + hydrogen atom ([H]); 113.0
C-H: CC(C)C(Cl)Cc1c[c]ccc1 + hydrogen atom ([H]); 112.6
C-H: CC(C)C(Cl)Cc1[c]cccc1 + hydrogen atom ([H]); 112.5
C-C: [CH2]C(Cl)C(C)C + phenyl radical ([c]1ccccc1); 103.1
C-H: [CH2]C(C)C(Cl)Cc1ccccc1 + hydrogen atom ([H]); 101.6
C-H: CC(C)[C](Cl)Cc1ccccc1 + hydrogen atom ([H]); 96.3
C-H: C[C](C)C(Cl)Cc1ccccc1 + hydrogen atom ([H]); 95.4
C-H: CC(C)C(Cl)[CH]c1ccccc1 + hydrogen atom ([H]); 88.4
C-C: methyl radical ([CH3]) + C[CH]C(Cl)Cc1ccccc1; 87.1
C-C: isopropyl radical (C[CH]C) + Cl[CH]Cc1ccccc1; 87.1
C-Cl: CC(C)[CH]Cc1ccccc1 + chlorine atom ([Cl]); 86.3
C-C: CC(C)[CH]Cl + benzyl radical ([CH2]c1ccccc1); 76.3

### CC(C)CC(Cl)CCO

O-H: CC(C)CC(Cl)CC[O] + hydrogen atom ([H]); 104.3
C-H: [CH2]C(C)CC(Cl)CCO + hydrogen atom ([H]); 101.9
C-H: CC(C)[CH]C(Cl)CCO + hydrogen atom ([H]); 98.4
C-H: CC(C)CC(Cl)[CH]CO + hydrogen atom ([H]); 97.9
C-H: C[C](C)CC(Cl)CCO + hydrogen atom ([H]); 96.0
C-H: CC(C)C[C](Cl)CCO + hydrogen atom ([H]); 95.6
C-H: CC(C)CC(Cl)C[CH]O + hydrogen atom ([H]); 95.0
C-O: [CH2]CC(Cl)CC(C)C + hydroxyl radical ([OH]); 94.5
C-C: [CH2]C(C)C + OCC[CH]Cl; 88.4
C-C: CC(C)C[CH]Cl + [CH2]CO; 88.1
C-C: methyl radical ([CH3]) + C[CH]CC(Cl)CCO; 87.9
C-C: isopropyl radical (C[CH]C) + [CH2]C(Cl)CCO; 87.1
C-C: [CH2]C(Cl)CC(C)C + [CH2]O; 86.4
C-Cl: CC(C)C[CH]CCO + chlorine atom ([Cl]); 86.0

### CC(C)CC(Cl)Oc1ccccc1

C-H: CC(C)CC(Cl)Oc1cc[c]cc1 + hydrogen atom ([H]); 113.7
C-H: CC(C)CC(Cl)Oc1[c]cccc1 + hydrogen atom ([H]); 112.9
C-H: CC(C)CC(Cl)Oc1c[c]ccc1 + hydrogen atom ([H]); 112.7
C-H: [CH2]C(C)CC(Cl)Oc1ccccc1 + hydrogen atom ([H]); 101.9
C-O: CC(C)CC([O])Cl + phenyl radical ([c]1ccccc1); 100.6
C-H: CC(C)[CH]C(Cl)Oc1ccccc1 + hydrogen atom ([H]); 99.4
C-H: C[C](C)CC(Cl)Oc1ccccc1 + hydrogen atom ([H]); 96.5
C-H: CC(C)C[C](Cl)Oc1ccccc1 + hydrogen atom ([H]); 95.5
C-C: [CH2]C(C)C + Cl[CH]Oc1ccccc1; 90.0
C-C: isopropyl radical (C[CH]C) + [CH2]C(Cl)Oc1ccccc1; 88.9
C-C: methyl radical ([CH3]) + C[CH]CC(Cl)Oc1ccccc1; 88.4
C-Cl: CC(C)C[CH]Oc1ccccc1 + chlorine atom ([Cl]); 83.6
C-O: CC(C)C[CH]Cl + phenoxy radical ([O]c1ccccc1); 67.2

### CC(C)Cl

C-H: [CH2]C(C)Cl + hydrogen atom ([H]); 101.6
C-H: C[C](C)Cl + hydrogen atom ([H]); 96.2
C-C: methyl radical ([CH3]) + C[CH]Cl; 88.6
C-Cl: isopropyl radical (C[CH]C) + chlorine atom ([Cl]); 85.3

### CC(Cl)B(O)O

B-O: CC(Cl)[B]O + hydroxyl radical ([OH]); 149.4
O-H: CC(Cl)B([O])O + hydrogen atom ([H]); 116.2
C-H: [CH2]C(Cl)B(O)O + hydrogen atom ([H]); 101.5
C-B: C[CH]Cl + O[B]O; 100.8
C-H: C[C](Cl)B(O)O + hydrogen atom ([H]); 88.6
C-C: methyl radical ([CH3]) + OB(O)[CH]Cl; 81.9
C-Cl: C[CH]B(O)O + chlorine atom ([Cl]); 79.7

### CC(Cl)Br

C-H: [CH2]C(Cl)Br + hydrogen atom ([H]); 101.2
C-H: C[C](Cl)Br + hydrogen atom ([H]); 95.5
C-C: methyl radical ([CH3]) + Cl[CH]Br; 88.8
C-Cl: C[CH]Br + chlorine atom ([Cl]); 80.2
C-Br: C[CH]Cl + bromine atom ([Br]); 65.1

### CC(Cl)C(C)(C)C

C-H: [CH2]C(C)(C)C(C)Cl + hydrogen atom ([H]); 102.1
C-H: [CH2]C(Cl)C(C)(C)C + hydrogen atom ([H]); 100.9
C-H: C[C](Cl)C(C)(C)C + hydrogen atom ([H]); 96.2
C-C: methyl radical ([CH3]) + CC(C)(C)[CH]Cl; 87.5
C-Cl: C[CH]C(C)(C)C + chlorine atom ([Cl]); 85.2
C-C: C[C](C)C(C)Cl + methyl radical ([CH3]); 84.4
C-C: C[CH]Cl + tert-butyl radical (C[C](C)C); 84.1

### CC(Cl)C(F)F

C-F: CC(Cl)[CH]F + fluorine atom ([F]); 119.0
C-H: [CH2]C(Cl)C(F)F + hydrogen atom ([H]); 102.5
C-H: CC(Cl)[C](F)F + hydrogen atom ([H]); 100.9
C-H: C[C](Cl)C(F)F + hydrogen atom ([H]); 96.9
C-C: C[CH]Cl + F[CH]F; 91.1
C-C: methyl radical ([CH3]) + FC(F)[CH]Cl; 90.6
C-Cl: C[CH]C(F)F + chlorine atom ([Cl]); 83.6